Computed bonds broken and formed (gas phase, 298.15 K, bond dissociation enthalpies in kcal/mol, machine-learned potential, ±0.5 kcal/mol):

N#CCN=C=O + CCl -> C + N#CC(Cl)N=C=O
Broken: H-C in N#CCN=C=O 85.8, C-Cl in CCl 83.6
Formed: H-C in C 104.7, C-Cl in N#CC(Cl)N=C=O 63.9
ΔH = 169.4 - 168.6 = 0.8 kcal/mol